# Tautomers (calculated, gas phase, 298.15 K, ±0.2 kcal/mol)

tautomer A	tautomer B	ΔH (A to B) (kcal/mol)	ΔG (A to B) (kcal/mol)	B at equilibrium (%)
NC(=O)C=O	N=C(O)C=O	10.8	11.3	<1